Geometry, calculated (isolated molecules, Å, at the energy minimum)

c1cc(NC[C@@H]2S[C@@H]3NCC[C@H]4CCC[C@]423)c[nH]1, C14H21N3S

39
c1cc(NC[C@@H]2S[C@@H]3NCC[C@H]4CCC[C@]423)c[nH]1
C 2.885 3.511 -0.187
C 2.326 2.404 -0.784
C 0.926 2.645 -0.890
N -0.058 1.779 -1.408
C 0.409 0.527 -1.984
C 0.721 -0.473 -0.890
S 1.593 -2.040 -1.451
C 0.739 -2.350 0.172
N 0.368 -3.481 0.966
C 0.099 -2.892 2.320
C -0.361 -1.386 2.351
C -1.175 -1.146 1.093
C -2.111 -0.019 0.697
C -2.509 -0.499 -0.737
C -1.511 -1.634 -1.141
C -0.349 -1.369 -0.180
C 0.683 3.890 -0.351
N 1.889 4.405 0.061
H 3.906 3.723 0.072
H 2.866 1.529 -1.101
H -0.681 2.264 -2.033
H 1.311 0.667 -2.594
H -0.366 0.147 -2.646
H 1.370 -0.001 -0.150
H 1.427 -1.804 0.820
H -0.478 -3.903 0.602
H -0.671 -3.508 2.784
H 1.007 -3.000 2.912
H 0.500 -0.719 2.420
H -0.958 -1.231 3.251
H -1.833 -2.029 1.081
H -1.592 0.938 0.649
H -2.977 0.080 1.351
H -3.534 -0.865 -0.755
H -2.449 0.329 -1.442
H -1.949 -2.615 -0.947
H -1.241 -1.609 -2.194
H -0.236 4.434 -0.228
H 2.012 5.300 0.492

Rotational constants (GHz): 0.621, 0.252, 0.240

c1cc(NCCCc2cnccn2)ncn1, C11H13N5

29
c1cc(NCCCc2cnccn2)ncn1
C 3.833 1.172 1.575
C 2.487 0.914 1.636
C 2.016 -0.200 0.911
N 0.704 -0.541 0.933
C 0.146 -1.516 0.018
C 0.017 -1.007 -1.417
C -0.628 0.381 -1.523
C -1.976 0.459 -0.870
C -3.155 0.295 -1.602
N -4.364 0.331 -1.048
C -4.396 0.539 0.269
C -3.235 0.710 1.010
N -2.024 0.670 0.452
N 2.859 -0.960 0.201
C 4.146 -0.607 0.237
N 4.700 0.414 0.875
H 4.255 2.016 2.104
H 1.815 1.532 2.213
H 0.052 0.158 1.254
H 0.774 -2.404 0.030
H -0.831 -1.790 0.413
H -0.567 -1.731 -1.989
H 1.010 -0.960 -1.866
H -0.721 0.650 -2.575
H 0.023 1.120 -1.054
H -3.111 0.136 -2.672
H -5.368 0.572 0.742
H -3.278 0.884 2.077
H 4.817 -1.237 -0.333

Rotational constants (GHz): 1.557, 0.248, 0.231

c1cc(NCCS[C@@H]2CCC[C@@H]3OCOC[C@@H]32)ncn1, C14H21N3O2S

41
c1cc(NCCS[C@@H]2CCC[C@@H]3OCOC[C@@H]32)ncn1
C 4.551 1.195 2.678
C 3.210 0.927 2.801
C 2.325 1.818 2.165
N 0.979 1.648 2.243
C 0.083 2.414 1.407
C -1.352 1.970 1.629
S -1.629 0.187 1.470
C -0.961 -0.140 -0.190
C -1.721 0.581 -1.297
C -1.098 0.258 -2.652
C -1.116 -1.245 -2.907
C -0.373 -1.982 -1.798
O -0.364 -3.394 -1.997
C -1.600 -3.996 -1.720
O -2.024 -3.781 -0.406
C -2.220 -2.394 -0.170
C -0.902 -1.658 -0.394
N 2.779 2.870 1.479
C 4.107 3.021 1.442
N 5.032 2.252 1.995
H 5.286 0.548 3.138
H 2.850 0.075 3.358
H 0.644 0.736 2.515
H 0.171 3.472 1.653
H 0.358 2.321 0.352
H -1.666 2.194 2.649
H -2.011 2.511 0.953
H 0.073 0.219 -0.194
H -2.771 0.282 -1.281
H -1.695 1.658 -1.123
H -1.631 0.782 -3.446
H -0.066 0.622 -2.671
H -2.153 -1.579 -2.965
H -0.646 -1.491 -3.858
H 0.679 -1.692 -1.846
H -2.368 -3.630 -2.413
H -1.456 -5.064 -1.843
H -2.557 -2.300 0.859
H -3.013 -2.016 -0.825
H -0.193 -2.076 0.324
H 4.462 3.878 0.886

Rotational constants (GHz): 0.521, 0.152, 0.142

c1cc(NCCS[C@@H]2CCC[C@H]3OCOC[C@@H]32)ncn1, C14H21N3O2S

41
c1cc(NCCS[C@@H]2CCC[C@H]3OCOC[C@@H]32)ncn1
C -1.086 -2.417 -4.682
C -1.115 -1.297 -3.888
C -1.900 -1.366 -2.722
N -2.008 -0.304 -1.880
C -2.596 -0.454 -0.567
C -2.469 0.842 0.215
S -0.793 1.526 0.281
C 0.153 0.093 0.907
C -0.293 -0.350 2.301
C 0.051 0.676 3.377
C 1.542 1.005 3.376
C 1.977 1.468 2.004
O 3.382 1.691 2.019
C 3.833 2.099 0.758
O 3.626 1.129 -0.230
C 2.236 0.882 -0.391
C 1.646 0.429 0.936
N -2.581 -2.473 -2.413
C -2.474 -3.490 -3.274
N -1.769 -3.541 -4.394
H -0.498 -2.433 -5.590
H -0.562 -0.404 -4.144
H -1.303 0.414 -1.956
H -3.652 -0.706 -0.667
H -2.132 -1.282 -0.024
H -3.054 1.630 -0.260
H -2.857 0.701 1.222
H -0.001 -0.720 0.194
H 0.220 -1.292 2.520
H -1.362 -0.569 2.309
H -0.524 1.588 3.202
H -0.245 0.294 4.354
H 1.774 1.775 4.111
H 2.126 0.119 3.635
H 1.474 2.415 1.754
H 4.903 2.256 0.834
H 3.317 3.028 0.469
H 2.138 0.115 -1.157
H 1.741 1.794 -0.744
H 2.169 -0.490 1.224
H -3.034 -4.380 -3.016

Rotational constants (GHz): 0.553, 0.159, 0.138

c1cc(NCCS[C@@H]2CCC[C@H]3OCOC[C@H]32)ncn1, C14H21N3O2S

41
c1cc(NCCS[C@@H]2CCC[C@H]3OCOC[C@H]32)ncn1
C -1.294 3.593 4.934
C -0.910 2.761 3.913
C -1.717 2.756 2.759
N -1.393 1.992 1.683
C -2.303 1.811 0.572
C -1.578 1.136 -0.578
S -1.032 -0.524 -0.092
C 0.382 -0.760 -1.211
C -0.042 -0.916 -2.675
C -0.406 -2.362 -2.968
C 0.839 -3.246 -2.868
C 1.810 -2.785 -1.785
O 2.821 -1.969 -2.385
C 3.775 -1.599 -1.428
O 3.235 -0.818 -0.398
C 2.232 -1.542 0.301
C 1.145 -1.986 -0.668
N -2.806 3.525 2.678
C -3.065 4.295 3.739
N -2.382 4.384 4.871
H -0.718 3.645 5.849
H -0.026 2.143 3.985
H -0.743 1.238 1.836
H -3.182 1.229 0.866
H -2.661 2.789 0.256
H -2.240 1.073 -1.440
H -0.696 1.717 -0.850
H 1.019 0.119 -1.107
H -0.873 -0.244 -2.894
H 0.795 -0.617 -3.309
H -0.852 -2.459 -3.957
H -1.162 -2.687 -2.248
H 0.552 -4.279 -2.672
H 1.389 -3.238 -3.809
H 2.310 -3.655 -1.338
H 4.227 -2.505 -0.998
H 4.521 -0.994 -1.932
H 1.837 -0.872 1.063
H 2.682 -2.414 0.792
H 0.453 -2.655 -0.145
H -3.946 4.919 3.658

Rotational constants (GHz): 0.748, 0.122, 0.109

c1cc(NCN2CCC[C@@H]3OCC[C@@H]3CC2)ccn1, C15H23N3O

42
c1cc(NCN2CCC[C@@H]3OCC[C@@H]3CC2)ccn1
C -0.240 3.443 -3.330
C 0.731 3.324 -2.354
C 1.011 2.061 -1.818
N 1.964 1.917 -0.837
C 2.424 0.633 -0.386
N 1.453 -0.008 0.477
C 1.223 0.738 1.717
C -0.209 1.234 1.842
C -1.282 0.154 1.944
C -1.495 -0.693 0.693
O -2.885 -1.078 0.698
C -3.005 -2.463 0.420
C -1.735 -3.066 0.977
C -0.700 -2.021 0.564
C 0.607 -2.156 1.333
C 1.767 -1.407 0.698
C 0.271 0.983 -2.313
C -0.680 1.224 -3.296
N -0.955 2.421 -3.818
H -0.462 4.417 -3.747
H 1.265 4.199 -2.007
H 2.568 2.703 -0.685
H 2.603 -0.037 -1.233
H 3.387 0.799 0.118
H 1.483 0.112 2.578
H 1.895 1.600 1.747
H -0.424 1.867 0.978
H -0.273 1.869 2.729
H -2.238 0.649 2.118
H -1.111 -0.486 2.814
H -1.319 -0.068 -0.185
H -3.918 -2.819 0.892
H -3.076 -2.638 -0.660
H -1.511 -4.057 0.585
H -1.796 -3.125 2.066
H -0.483 -2.168 -0.500
H 0.879 -3.213 1.377
H 0.466 -1.840 2.368
H 1.982 -1.856 -0.275
H 2.670 -1.533 1.319
H 0.410 -0.014 -1.925
H -1.260 0.395 -3.682

Rotational constants (GHz): 0.556, 0.271, 0.222